Computed geometry (gas phase, Å, at the energy minimum):

31
C11H19N
H 1.35 -1.36 3.29
H -1.20 2.85 -1.56
H 0.67 -2.31 0.49
H 1.70 0.23 -1.37
C 0.82 0.13 -0.72
H 0.29 -2.70 2.85
C 1.27 -1.70 1.15
H 0.02 -0.05 -3.36
C -0.13 -0.87 -1.38
C -0.73 1.30 0.70
C -0.50 -0.69 2.41
C -0.62 1.96 -1.79
H -1.45 -0.99 -3.08
H 0.12 2.24 -2.56
H -0.93 -0.38 3.36
H -1.03 2.25 1.15
H 2.28 -2.11 1.15
C 0.15 0.46 1.64
H 0.66 1.11 2.35
C -0.77 -0.28 -2.63
H -0.93 -1.15 -0.69
N -1.52 0.91 -2.26
H 0.90 2.24 -0.32
H -2.04 1.25 -3.05
C 1.22 -0.22 0.72
H 2.20 0.24 0.91
H -1.64 0.76 0.44
C 0.63 -1.71 2.55
H 0.41 -1.78 -1.64
H -1.31 -1.12 1.81
C 0.13 1.50 -0.55
SMILES: C1C[C@@H]2C[C@@H]3CNCC[C@@H]3[C@@H]2C1

31
C11H19N
H -0.73 2.19 -0.71
C -0.28 -0.54 -0.58
C 0.72 0.57 -0.97
H -1.87 0.27 0.58
C -0.05 1.20 1.11
C -1.12 0.42 3.10
H -0.19 -1.99 -2.85
H -1.65 -1.53 2.20
H 1.28 -1.98 -0.18
C -0.82 1.74 2.30
H -0.48 0.34 3.97
C 1.00 0.48 -2.45
H 1.71 1.24 -2.78
C 0.38 -1.89 -0.80
N 1.60 -0.84 -2.68
H 0.06 0.62 -3.01
C 0.20 1.83 -0.26
H -1.10 -0.49 -1.30
H 1.30 -2.88 -2.50
H -0.28 -2.72 -0.55
H 0.93 0.87 1.48
C -0.88 -0.77 2.12
H 1.67 0.32 -0.48
H 1.85 -0.94 -3.65
H 0.93 2.64 -0.26
H -2.15 0.42 3.45
C 0.75 -1.96 -2.28
H 0.08 -1.25 2.32
H -0.26 2.45 2.90
H -1.74 2.21 1.98
C -0.84 -0.06 0.77
SMILES: C1C[C@@H]2C[C@@H]3CNCC[C@H]3[C@H]2C1

26
C6H14N2O3S
H 1.90 -1.02 -3.17
N 1.59 0.16 2.26
O 2.29 0.42 -0.75
H 0.93 -1.57 0.52
C -0.29 0.11 -0.34
H 0.14 -1.29 -2.93
H 0.53 1.99 0.59
H -0.44 0.04 2.64
S 1.06 0.33 -1.50
H -0.80 -1.65 0.90
H -1.17 1.66 0.96
H 1.33 -1.99 -1.79
H 2.19 0.29 1.44
C 0.22 0.12 1.78
H -3.54 -0.23 -1.13
N -1.47 -0.06 -1.15
H -2.90 0.46 0.37
C -2.71 -0.28 -0.42
H 2.06 1.12 3.82
H -1.56 0.75 -1.75
C -0.20 1.21 0.76
H -2.72 -1.27 0.03
C 1.10 -1.16 -2.44
C 0.03 -0.98 0.71
O 1.73 1.41 2.97
O 0.69 1.41 -2.38
SMILES: CN[C@]1(S(C)(=O)=O)C[C@@H](NO)C1

26
C6H14N2O3S
S 0.11 1.95 0.82
H 1.46 -0.47 -1.50
O 0.99 1.64 1.91
C -0.03 0.48 -0.22
O 0.42 3.04 -0.06
C 1.21 -1.10 0.58
C -1.52 2.20 1.45
H -0.75 -0.66 1.59
H 2.23 0.68 -0.37
H -1.85 -0.99 -1.79
C 1.41 -0.03 -0.51
H -0.85 -1.52 0.04
N 1.53 -2.44 0.10
H 2.54 -2.47 -0.05
H -1.83 0.24 -3.04
O 1.34 -3.33 1.22
H 1.71 -0.86 1.51
H -0.35 -0.67 -2.68
H 0.75 -4.00 0.86
C -0.29 -0.79 0.62
H -1.46 3.14 2.00
H -0.61 1.67 -1.73
N -0.96 0.84 -1.26
C -1.24 -0.20 -2.24
H -1.78 1.39 2.12
H -2.21 2.27 0.62
SMILES: CN[C@]1(S(C)(=O)=O)C[C@H](NO)C1